Reaction enthalpies from bond strengths, computed (isolated molecules, 298.15 K, bond dissociation enthalpies in kJ/mol, from a machine-learned potential, ±2 kJ/mol)

C=C(C)C(CO)CCO + hydrogen, [H][H] → propene, C=CC + OCCCCO; broken C-C in C=C(C)C(CO)CCO 401, H-H in hydrogen, [H][H] 435; formed C-H in propene, C=CC 450, C-H in OCCCCO 413; ΔH 836 - 863 = -27 kJ/mol

C=Cc1ccc(S)c(C)c1 + chlorine, ClCl → C=Cc1ccc(S)c(C)c1Cl + hydrogen chloride, Cl; broken C-H in C=Cc1ccc(S)c(C)c1 468, Cl-Cl in chlorine, ClCl 242; formed C-Cl in C=Cc1ccc(S)c(C)c1Cl 394, H-Cl in hydrogen chloride, Cl 431; ΔH 710 - 825 = -115 kJ/mol